**Calculated tautomeric equilibria (isolated molecules, 298.15 K, ±0.7 kcal/mol)**

| tautomer A | tautomer B | ΔH (A to B) (kcal/mol) | ΔG (A to B) (kcal/mol) |
| --- | --- | --- | --- |
| NCc1cccc(N=C(O)CC(F)(F)F)c1 | NCc1cccc(NC(=O)CC(F)(F)F)c1 | -11.7 | -11.6 |
| NCc1cccc(NC(O)=CC(F)(F)F)c1 | NCc1cccc(NC(=O)CC(F)(F)F)c1 | -20.3 | -20.2 |
| NCc1cccc(N=C(O)CC2CC2)c1 | NCc1cccc(NC(=O)CC2CC2)c1 | -11.6 | -11.4 |
| NCc1cccc(NC(O)=CC2CC2)c1 | NCc1cccc(NC(=O)CC2CC2)c1 | -22.9 | -23.1 |